Acidities (computed, gas phase, 298.15 K, ±1.8 kJ/mol)

**Nc1c[nH]c(Br)n1**

ion formed: atom, deprotonation enthalpy (kJ/mol)
Nc1c[n-]c(Br)n1: N, 1421
[NH-]c1c[nH]c(Br)n1: N, 1551

**ONc1nnc[nH]1**

ONc1nnc[n-]1: N, 1390
[O-]Nc1nnc[nH]1: O, 1469

**C#CC(C)(C)CCl**

[C-]#CC(C)(C)CCl: C, 1556

**CCOc1ncn[nH]1**

CCOc1ncn[n-]1: N, 1443